# Calculated bonds broken and formed (isolated molecules, 298.15 K, bond dissociation enthalpies in kcal/mol, from a machine-learned potential, ±0.6 kcal/mol)

CC(=O)Nc1cc2ccc(C3CC3)cc2o1 + methane, C → acetone, CC(C)=O + Nc1cc2ccc(C3CC3)cc2o1
Broken: C-N in CC(=O)Nc1cc2ccc(C3CC3)cc2o1 70.9, C-H in methane, C 104.7
Formed: C-C in acetone, CC(C)=O 84.2, N-H in Nc1cc2ccc(C3CC3)cc2o1 78.6
ΔH = 175.6 - 162.8 = 12.8 kcal/mol